Computed positions (Å), relaxed molecules. Atoms in the order of the SMILES, hydrogens last

O=CC(CF)CF

Bonds of each atom but hydrogen, with their lengths:
O1: C2 1.209
C2: O1 1.209, C3 1.509, H8 1.101
C3: C2 1.509, C4 1.513, C6 1.522, H9 1.094
C4: C3 1.513, F5 1.389, H10 1.089, H11 1.086
F5: C4 1.389
C6: C3 1.522, F7 1.386, H12 1.087, H13 1.090
F7: C6 1.386

Angles: O1–C2–C3 123°, C2–C3–C4 111°, C2–C3–C6 110°, C4–C3–C6 111°, C3–C4–F5 109°, C3–C6–F7 109°

| atom | x (Å) | y (Å) | z (Å) |
| --- | --- | --- | --- |
| O1 | 0.439 | -2.281 | 0.352 |
| C2 | -0.313 | -1.381 | 0.645 |
| C3 | 0.002 | 0.073 | 0.392 |
| C4 | 1.369 | 0.222 | -0.239 |
| F5 | 1.668 | 1.574 | -0.353 |
| C6 | -1.076 | 0.701 | -0.479 |
| F7 | -2.294 | 0.636 | 0.180 |
| H8 | -1.289 | -1.586 | 1.111 |
| H9 | -0.013 | 0.591 | 1.356 |
| H10 | 1.398 | -0.212 | -1.237 |
| H11 | 2.135 | -0.248 | 0.371 |
| H12 | -0.848 | 1.746 | -0.673 |
| H13 | -1.179 | 0.167 | -1.424 |

CSCSSCN(C)C

Bonds of each atom but hydrogen, with their lengths:
C1: S2 1.799, H10 1.087, H11 1.088, H12 1.087
S2: C1 1.799, C3 1.797
C3: S2 1.797, S4 1.815, H13 1.088, H14 1.092
S4: C3 1.815, S5 2.033
S5: S4 2.033, C6 1.866
C6: S5 1.866, N7 1.426, H15 1.090, H16 1.087
N7: C6 1.426, C8 1.451, C9 1.451
C8: N7 1.451, H17 1.089, H18 1.098, H19 1.089
C9: N7 1.451, H20 1.090, H21 1.089, H22 1.098

Angles: C1–S2–C3 99°, S2–C3–S4 116°, C3–S4–S5 102°, S4–S5–C6 104°, S5–C6–N7 117°, C6–N7–C8 113°, C6–N7–C9 113°, C8–N7–C9 111°

| atom | x (Å) | y (Å) | z (Å) |
| --- | --- | --- | --- |
| C1 | -1.901 | 1.344 | 2.269 |
| S2 | -1.735 | 2.403 | 0.824 |
| C3 | 0.005 | 2.826 | 0.980 |
| S4 | 1.189 | 1.463 | 0.792 |
| S5 | 1.019 | 1.009 | -1.182 |
| C6 | -0.265 | -0.344 | -1.221 |
| N7 | 0.205 | -1.688 | -1.150 |
| C8 | 1.030 | -2.068 | -2.281 |
| C9 | 0.850 | -2.009 | 0.109 |
| H10 | -1.739 | 1.908 | 3.184 |
| H11 | -1.197 | 0.516 | 2.213 |
| H12 | -2.916 | 0.954 | 2.264 |
| H13 | 0.212 | 3.580 | 0.223 |
| H14 | 0.205 | 3.248 | 1.967 |
| H15 | -0.777 | -0.186 | -2.170 |
| H16 | -0.944 | -0.123 | -0.402 |
| H17 | 0.498 | -1.861 | -3.208 |
| H18 | 1.989 | -1.534 | -2.298 |
| H19 | 1.232 | -3.137 | -2.231 |
| H20 | 1.035 | -3.082 | 0.149 |
| H21 | 0.199 | -1.732 | 0.937 |
| H22 | 1.808 | -1.487 | 0.234 |

CC/C=C(/O)CNC(C)=O

Bonds of each atom but hydrogen, with their lengths:
C1: C2 1.528, H11 1.090, H12 1.090, H13 1.090
C2: C1 1.528, C3 1.496, H14 1.094, H15 1.089
C3: C2 1.496, C4 1.337, H16 1.085
C4: C3 1.337, O5 1.364, C6 1.500
O5: C4 1.364, H17 0.971
C6: C4 1.500, N7 1.459, H18 1.085, H19 1.091
N7: C6 1.459, C8 1.350, H20 1.003
C8: N7 1.350, C9 1.504, O10 1.228
C9: C8 1.504, H21 1.088, H22 1.086, H23 1.087
O10: C8 1.228

Angles: C1–C2–C3 112°, C2–C3–C4 128°, C3–C4–O5 119°, C3–C4–C6 126°, O5–C4–C6 115°, C4–C6–N7 113°, C6–N7–C8 122°, N7–C8–C9 117°, N7–C8–O10 122°, C9–C8–O10 122°

C3=C4 E: C2 and O5 on opposite sides

| atom | x (Å) | y (Å) | z (Å) |
| --- | --- | --- | --- |
| C1 | 1.210 | 0.005 | -3.150 |
| C2 | -0.097 | -0.576 | -2.612 |
| C3 | 0.128 | -1.424 | -1.400 |
| C4 | -0.318 | -1.209 | -0.158 |
| O5 | 0.006 | -2.089 | 0.832 |
| C6 | -1.186 | -0.066 | 0.279 |
| N7 | -0.513 | 0.856 | 1.187 |
| C8 | -0.339 | 0.571 | 2.495 |
| C9 | 0.329 | 1.626 | 3.333 |
| O10 | -0.708 | -0.496 | 2.978 |
| H11 | 1.047 | 0.570 | -4.068 |
| H12 | 1.923 | -0.790 | -3.366 |
| H13 | 1.668 | 0.666 | -2.414 |
| H14 | -0.559 | -1.184 | -3.395 |
| H15 | -0.796 | 0.234 | -2.408 |
| H16 | 0.743 | -2.308 | -1.535 |
| H17 | -0.316 | -1.742 | 1.680 |
| H18 | -1.532 | 0.506 | -0.575 |
| H19 | -2.058 | -0.459 | 0.803 |
| H20 | -0.114 | 1.699 | 0.818 |
| H21 | 0.545 | 2.537 | 2.779 |
| H22 | -0.318 | 1.858 | 4.174 |
| H23 | 1.255 | 1.215 | 3.728 |